# Electron affinities of radicals (computed, gas phase, 298.15 K, machine-learned potential, ±0.5 kcal/mol)

radical	anion	electron affinity (kcal/mol)
[CH2]C(=O)C(=O)CC(F)F	[CH2-]C(=O)C(=O)CC(F)F	62.3
CC(=O)C(=O)[CH]C(F)F	CC(=O)C(=O)[CH-]C(F)F	69.6
[CH2]C(=O)C(=O)CC1CO1	[CH2-]C(=O)C(=O)CC1CO1	58.5
CC(=O)C(=O)[CH]C1CO1	CC(=O)C(=O)[CH-]C1CO1	57.7